# Geometry of O=C(/C=C/[C@H](O)B(O)O)CCO, C6H11BO5, computed (isolated molecules, Å, at the energy minimum)

23
O=C(/C=C/[C@H](O)B(O)O)CCO C6H11BO5
H 3.7151 1.5679 2.1186
H -0.5529 -0.9542 0.4772
O 1.6215 1.8622 2.1590
H -1.5355 -2.0297 -1.7351
H 0.8693 -0.0812 2.2364
O -0.3680 0.7864 -2.3266
C -3.1078 -0.7613 -1.0191
H -2.8994 -0.9867 0.0255
C 0.8005 0.6422 0.2429
C -0.1719 -0.1745 -0.1718
H 1.1524 1.4138 -0.4348
O -3.5218 0.5921 -1.0376
B 2.9337 -0.0494 1.4713
H 0.7654 2.2934 2.1900
C 1.4646 0.5596 1.5765
O 4.0058 0.6991 1.8221
C -0.7544 -0.0469 -1.5318
H -3.5961 0.8765 -1.9512
O 3.0790 -1.3256 1.0357
C -1.8741 -1.0005 -1.8803
H 3.9994 -1.5961 1.0143
H -3.9120 -1.4250 -1.3463
H -2.1129 -0.8620 -2.9347

Rotational constants (GHz): 1.838, 0.363, 0.343